**Geometry of NCO[C@@H]1CC[C@H](B(O)O)c2ccnnc21, C9H14BN3O3 (computed, isolated molecules, Å, at the energy minimum)**

30
C9H14BN3O3
C -0.5121 1.2899 2.5556
C -1.5049 1.3549 -0.9724
H -2.3912 -0.1514 -2.2189
C -0.4804 1.4510 0.1445
H 1.4958 1.3786 2.2477
H -1.1873 0.8598 3.2906
C 0.6976 -0.3684 -1.1136
H 1.9411 -1.7613 -2.1853
O -1.0262 0.8011 1.2955
C 1.9002 -0.8674 -1.5774
O -0.4615 -3.4882 -0.6577
N 3.0895 0.9093 -0.4778
O -0.9695 -1.9541 1.0506
N 0.8291 0.9574 2.8803
C -1.8503 -0.1026 -1.2752
C 3.0643 -0.1909 -1.2274
N 1.9336 1.4073 -0.0438
H -0.2561 2.4906 0.3947
H -1.0792 1.8408 -1.8527
H -2.4060 1.8998 -0.6930
H 4.0339 -0.5393 -1.5546
H -0.6183 2.3753 2.5524
H -0.5724 -1.5314 -2.3258
H -1.0729 -1.0015 1.2246
H 0.9802 -0.0407 2.9064
H -0.4999 -4.1023 0.0798
H -2.5413 -0.4515 -0.5083
C 0.7883 0.7972 -0.3387
C -0.6205 -1.0520 -1.3476
B -0.7034 -2.2100 -0.2526

Rotational constants (GHz): 0.612, 0.561, 0.426